**Molecules in contact, computed (gas phase, best geometry found, against the relaxed molecules far apart, machine-learned potential, ±0.4 kJ/mol)**

{"pair": "chloride, [Cl-] with formamide, NC=O", "interaction_energy_kj_per_mol": -94.5, "closest_contact": "Cl···H 2.07 Å"}
{"pair": "NCCC(Cl)Cl with acetic acid, CC(=O)O", "interaction_energy_kj_per_mol": -44.0, "closest_contact": "N···H 1.77 Å"}
{"pair": "[C-]#[N+]CCOC with fluorobenzene, Fc1ccccc1", "interaction_energy_kj_per_mol": -14.1, "closest_contact": "H···C 2.86 Å"}